## Computed electron affinities of radicals (isolated molecules, 298.15 K, from a machine-learned potential, ±2 kJ/mol)

radical,anion,electron affinity (kJ/mol)
O=C([CH]c1ccncc1)OO,O=C([CH-]c1ccncc1)OO,276.0
[O]OC(=O)Cc1ccncc1,O=C(Cc1ccncc1)O[O-],277.3